Calculated geometry and vibrations (isolated molecules, Å, at the energy minimum)

N#C[C@@]1(N(N)C(F)(F)F)CCN(CC=O)S1, C7H9F3N4OS

Vibrational wavenumbers, cm⁻¹: 25, 35, 74, 82, 101, 129, 149, 178, 204, 219, 266, 287, 311, 364, 373, 376, 407, 414, 465, 477, 508, 516, 532, 586, 603, 620, 664, 674, 710, 790, 810, 852, 929, 950, 975, 1019, 1034, 1058, 1104, 1113, 1123, 1170, 1192, 1226, 1256, 1258, 1282, 1288, 1310, 1339, 1352, 1357, 1373, 1414, 1475, 1487, 1496, 1665, 1783, 2288, 2951, 3022, 3063, 3088, 3093, 3120, 3154, 3446, 3597
Zero-point energy: 111.0 kcal/mol
Entropy at 298.15 K (vibrations below 60 cm^-1 counted as 60): 520.0 J/(mol K)
Rotational constants (GHz): 0.734, 0.403, 0.314

25
C7H9F3N4OS
N 0.5160 -1.4190 3.4291
C 0.5170 -1.0485 2.3338
C 0.3726 -0.6035 0.9439
N 1.6530 -0.6198 0.2246
N 1.4648 -0.0750 -1.0706
C 2.7690 -0.0435 0.9069
F 3.1059 -0.7614 1.9628
F 3.8081 0.0023 0.0808
F 2.5438 1.2140 1.3296
C -0.6560 -1.5139 0.2363
C -2.0233 -0.8396 0.3560
N -1.8386 0.5836 0.0613
C -1.6810 0.8560 -1.3692
C -1.4309 2.3276 -1.5886
O -0.7107 2.7496 -2.4586
S -0.4980 1.0601 1.0090
H 1.5138 0.9408 -1.0460
H 2.2030 -0.4304 -1.6604
H -0.3531 -1.5930 -0.8040
H -0.6440 -2.5029 0.6886
H -2.4064 -0.9269 1.3724
H -2.7482 -1.2659 -0.3360
H -0.8772 0.2938 -1.8469
H -2.6322 0.6092 -1.8516
H -1.9675 3.0061 -0.9032

N#C[C@@]1(N)C[C@@H](F)CC[C@H]1NS(=O)(=O)c1nnon1, C8H11FN6O3S

Vibrational wavenumbers, cm⁻¹: 15, 33, 41, 66, 92, 112, 120, 150, 168, 185, 232, 242, 279, 288, 328, 338, 354, 360, 372, 405, 429, 472, 484, 535, 542, 561, 595, 620, 640, 654, 661, 700, 735, 748, 849, 861, 876, 901, 941, 955, 970, 995, 1002, 1040, 1065, 1069, 1094, 1116, 1121, 1162, 1172, 1208, 1224, 1251, 1256, 1274, 1322, 1337, 1356, 1374, 1382, 1400, 1403, 1408, 1437, 1441, 1475, 1484, 1491, 1498, 1535, 1658, 2272, 3044, 3049, 3055, 3080, 3085, 3103, 3109, 3111, 3500, 3539, 3587
Zero-point energy: 137.9 kcal/mol
Entropy at 298.15 K (vibrations below 60 cm^-1 counted as 60): 559.9 J/(mol K)
Rotational constants (GHz): 0.586, 0.246, 0.210

30
C8H11FN6O3S
N 0.1940 -0.4992 3.3525
C 0.2615 -0.9386 2.2840
C 0.4697 -1.4172 0.8932
N 1.8029 -1.9694 0.7150
C -0.5482 -2.4995 0.5147
C -1.9732 -2.0051 0.3806
F -2.4521 -1.6651 1.6448
C -2.0808 -0.7882 -0.5127
C -1.1223 0.3096 -0.0673
C 0.3125 -0.2028 -0.0426
N 1.2718 0.8248 0.3638
S 2.1141 1.6936 -0.6966
O 3.0267 2.4853 0.0433
O 2.4873 0.8538 -1.7739
C 0.9353 2.8381 -1.3662
N 0.2642 3.7559 -0.5822
N -0.5006 4.3957 -1.3392
O -0.3372 3.8989 -2.6386
N 0.5804 2.9059 -2.6118
H 1.9501 -2.7481 1.3446
H 2.5038 -1.2694 0.9261
H -0.5075 -3.3073 1.2457
H -0.2219 -2.9027 -0.4454
H -2.6074 -2.8122 0.0134
H -3.1081 -0.4277 -0.5000
H -1.8510 -1.0922 -1.5368
H -1.1897 1.1593 -0.7465
H -1.3985 0.6654 0.9281
H 0.6237 -0.5445 -1.0310
H 1.1007 1.3027 1.2411

N#C[C@@]1(N)C[C@H](F)CC[C@@H]1NS(=O)(=O)c1nnon1, C8H11FN6O3S

Vibrational wavenumbers, cm⁻¹: 30, 36, 56, 85, 100, 115, 138, 143, 189, 204, 210, 252, 268, 316, 331, 341, 366, 391, 392, 404, 414, 455, 476, 504, 547, 592, 610, 620, 650, 654, 657, 722, 748, 778, 824, 878, 896, 909, 948, 968, 977, 999, 1037, 1044, 1062, 1075, 1081, 1126, 1149, 1165, 1175, 1203, 1222, 1242, 1247, 1292, 1310, 1344, 1347, 1369, 1384, 1402, 1416, 1420, 1429, 1440, 1471, 1489, 1498, 1510, 1537, 1659, 2277, 3039, 3051, 3053, 3058, 3064, 3113, 3119, 3134, 3460, 3496, 3590
Zero-point energy: 138.4 kcal/mol
Entropy at 298.15 K (vibrations below 60 cm^-1 counted as 60): 553.6 J/(mol K)
Rotational constants (GHz): 0.635, 0.235, 0.197

30
C8H11FN6O3S
N -1.0974 3.4277 -0.2905
C -1.0967 2.2872 -0.0953
C -1.1067 0.8320 0.1819
N -1.3570 0.5437 1.5879
C -2.2078 0.1651 -0.6522
C -1.9377 0.2584 -2.1404
F -2.9522 -0.4275 -2.7956
C -0.6004 -0.3492 -2.4913
C 0.5087 0.3519 -1.7143
C 0.2897 0.2860 -0.2062
N 0.3439 -1.0929 0.3053
S 1.7502 -1.7939 0.6341
O 2.6674 -1.5093 -0.4102
O 1.4903 -3.1072 1.0976
C 2.3711 -0.9092 2.0510
N 3.6052 -1.1646 2.6173
N 3.7256 -0.3931 3.5948
O 2.5675 0.3888 3.6831
N 1.7326 0.0270 2.6806
H -0.6825 1.0089 2.1844
H -2.2832 0.8504 1.8550
H -2.2543 -0.8875 -0.3713
H -3.1687 0.6223 -0.4141
H -1.9887 1.2963 -2.4776
H -0.4244 -0.2589 -3.5617
H -0.6218 -1.4116 -2.2437
H 1.4751 -0.0882 -1.9456
H 0.5585 1.4066 -1.9958
H 1.0389 0.9033 0.2971
H -0.3453 -1.2626 1.0357